Bonds broken and formed (calculated, gas phase, 298.15 K, bond dissociation enthalpies in kJ/mol, from a machine-learned potential, ±2 kJ/mol)

CCc1cccc(CCOC)c1 + OO → COO + CCc1cccc(CCO)c1: ΔH -13.9 kJ/mol
  broken: O-C in CCc1cccc(CCOC)c1 361.7, O-O in OO 209.5
  formed: O-O in COO 184.3, C-O in CCc1cccc(CCO)c1 400.8

CCCCC=[N+]=[N-] + OO → [N-]=[N+]=CCCO + CCO: ΔH -209.2 kJ/mol
  broken: C-C in CCCCC=[N+]=[N-] 372.8, O-O in OO 209.5
  formed: C-O in [N-]=[N+]=CCCO 398.8, C-O in CCO 392.7